**Computed acidities (isolated molecules, 298.15 K, ±0.5 kcal/mol)**

**C=COC(=O)Cc1ccccc1**

ion formed              atom  deprotonation enthalpy (kcal/mol)
C=COC(=O)[CH-]c1ccccc1  C     344.8

**C=COC(=O)Cc1ccco1**

ion formed             atom  deprotonation enthalpy (kcal/mol)
C=COC(=O)[CH-]c1ccco1  C     344.1

**C=COC(=O)Cc1ccncc1**

ion formed              atom  deprotonation enthalpy (kcal/mol)
C=COC(=O)[CH-]c1ccncc1  C     336.5

**C#CCC(=O)OCC**

ion formed        atom  deprotonation enthalpy (kcal/mol)
C#C[CH-]C(=O)OCC  C     352.7
[C-]#CCC(=O)OCC   C     374.7

**C#CCC(=O)OCC#N**

ion formed          atom  deprotonation enthalpy (kcal/mol)
C#C[CH-]C(=O)OCC#N  C     340.3
C#CCC(=O)O[CH-]C#N  C     359.0
[C-]#CCC(=O)OCC#N   C     365.7

**C#CCC(=O)OCC(=O)OC**

ion formed              atom  deprotonation enthalpy (kcal/mol)
C#C[CH-]C(=O)OCC(=O)OC  C     349.2
C#CCC(=O)O[CH-]C(=O)OC  C     363.8
[C-]#CCC(=O)OCC(=O)OC   C     372.5